**Vibrations of COc1ccc(NC(=O)Nc2cccs2)cc1, C12H12N2O2S, calculated (isolated molecules, harmonic)**

Harmonic vibrations (cm^-1): 20, 31, 46, 75, 76, 88, 138, 168, 236, 260, 278, 317, 335, 363, 402, 406, 429, 463, 483, 500, 511, 556, 573, 602, 648, 670, 689, 726, 742, 754, 787, 798, 800, 827, 852, 868, 890, 902, 953, 981, 1027, 1033, 1068, 1081, 1099, 1123, 1183, 1188, 1213, 1244, 1260, 1282, 1297, 1315, 1329, 1333, 1393, 1431, 1468, 1481, 1496, 1508, 1517, 1544, 1557, 1612, 1629, 1665, 1758, 3024, 3093, 3163, 3189, 3190, 3205, 3210, 3224, 3224, 3253, 3624, 3636
Zero-point energy: 140.7 kcal/mol
Entropy at 298.15 K (vibrations below 60 cm^-1 counted as 60): 529.2 J/(mol K)
Rotational constants (GHz): 1.013, 0.182, 0.163